## Calculated reaction energies (gas phase, 298.15 K, ±0.5 kcal/mol)

reaction: type | heat of reaction (kcal/mol)
- CC(=O)CCCCCF + methane (C) ⇌ CCCCCC(C)=O + fluoromethane (CF): exchange of groups with methane | 6.4
- CC(=O)CCCCCF + hydrogen ([H][H]) ⇌ CC(O)CCCCCF: hydrogenation of the C=O bond | -12.3
- CC(=O)CCCCCF + chlorine (ClCl) ⇌ CC(=O)CCC(Cl)CCF + hydrogen chloride (Cl): chlorination of a saturated carbon | -32.5
- CC(=O)CCCCCF + hydroxylamine (NO) ⇌ CC(CCCCCF)=NO + water (O): oxime formation | -10.0
- C=CC(N)C(=O)OCF + methane (C) ⇌ C=CCN + CC(=O)OCF: exchange of groups with methane | 3.5
- C=CC(N)C(=O)OCF + hydrogen bromide (Br) ⇌ NC(CCBr)C(=O)OCF: addition of hydrogen bromide to the C=C bond | -17.7
- C=CC(N)C(=O)OCF + methane (C) ⇌ ethylene (C=C) + CC(N)C(=O)OCF: exchange of groups with methane | 3.6
- C=CC(N)C(=O)OCF + water (O) ⇌ NC(CCO)C(=O)OCF: addition of water to the C=C bond | -10.7
- CCC[SiH3] + chlorine (ClCl) ⇌ [SiH3]CCCCl + hydrogen chloride (Cl): chlorination of a saturated carbon | -28.9
- CCC[SiH3] + chlorine (ClCl) ⇌ CC(Cl)C[SiH3] + hydrogen chloride (Cl): chlorination of a saturated carbon | -31.6
- CCC[SiH3] + methane (C) ⇌ propane (CCC) + C[SiH3]: exchange of groups with methane | -0.1
- CCC[SiH3] + methane (C) ⇌ ethane (CC) + CC[SiH3]: exchange of groups with methane | 2.9
- CC(CO)S(C)=O ⇌ C=C(C)S(C)=O + water (O): loss of water | 10.5
- CC(CO)S(C)=O ⇌ CC(C=O)S(C)=O + hydrogen ([H][H]): loss of hydrogen from the alcohol | 21.4
- CC(CO)S(C)=O + methane (C) ⇌ CC(C)S(C)=O + methanol (CO): exchange of groups with methane | 8.2
- CC(CO)S(C)=O + chlorine (ClCl) ⇌ CS(=O)C(C)(Cl)CO + hydrogen chloride (Cl): chlorination of a saturated carbon | -30.3
- C=CCC(=O)C=C + hydrogen bromide (Br) ⇌ C=CCC(=O)CCBr: addition of hydrogen bromide to the C=C bond | -16.4
- C=CCC(=O)C=C + hydrogen ([H][H]) ⇌ C=CC(=O)CCC: hydrogenation of the C=C bond | -31.1
- C=CCC(=O)C=C + methane (C) ⇌ propene (C=CC) + C=CC(C)=O: exchange of groups with methane | 1.2
- C=CCC(=O)C=C + water (O) ⇌ C=CC(=O)CCCO: addition of water to the C=C bond | -10.3
- C#CC=CC=C + water (O) ⇌ C#CCC(O)C=C: addition of water to the C=C bond | -4.1
- C#CC=CC=C + methane (C) ⇌ C#CC=CC + ethylene (C=C): exchange of groups with methane | 8.5
- C#CC=CC=C + hydrogen chloride (Cl) ⇌ C#CC=CCCCl: addition of hydrogen chloride to the C=C bond | -9.9
- C#CC=CC=C + hydrogen ([H][H]) ⇌ C#CC=CCC: hydrogenation of the C=C bond | -26.2